Bond dissociation enthalpies of C=CC1=CC2C=CCC1C2, computed (gas phase, 298.15 K, from a machine-learned potential, ±0.02 eV)

bond: radicals formed, bond dissociation enthalpy (eV)
- C-C: [CH]=C (vinyl radical) + [C]1=CC2C=CCC1C2, 5.224
- C-H: [CH]=CC1=CC2C=CCC1C2 + [H] (hydrogen atom), 4.832
- C-H: C=[C]C1=CC2C=CCC1C2 + [H] (hydrogen atom), 4.330
- C-H: C=CC1=[C]C2C=CCC1C2 + [H] (hydrogen atom), 4.947
- C-H: C=CC1=C[C]2C=CCC1C2 + [H] (hydrogen atom), 4.493
- C-H: C=CC1=CC2[C]=CCC1C2 + [H] (hydrogen atom), 4.773
- C-H: C=CC1=CC2C=[C]CC1C2 + [H] (hydrogen atom), 4.728
- C-H: C=CC1=CC2C=C[CH]C1C2 + [H] (hydrogen atom), 3.650
- C-H: C=CC1=CC2C=CC[C]1C2 + [H] (hydrogen atom), 4.453
- C-H: C=CC1=CC2[CH]C1CC=C2 + [H] (hydrogen atom), 4.460